Computed conformers (isolated molecules, atoms numbered as in the SMILES, hydrogens last, ±0.1 kcal/mol):

C=C[C@H](OC(=O)CC)[Si](C)(C)C

| conformer | shape | relative energy (kcal/mol) |
| --- | --- | --- |
| 1 | C1-C2-C3-O4 9°; C2-C3-O4-C5 138°; C3-O4-C5-O6 1°; O4-C5-C7-C8 -175°; C2-C3-Si9-C10 179° | 0.00 |
| 2 | C1-C2-C3-O4 -141°; C2-C3-O4-C5 143°; C3-O4-C5-O6 -1°; O4-C5-C7-C8 -176°; C2-C3-Si9-C10 49° | 0.38 |
| 3 | C1-C2-C3-O4 9°; C2-C3-O4-C5 138°; C3-O4-C5-O6 -1°; O4-C5-C7-C8 -78°; C2-C3-Si9-C10 59° | 0.48 |
| 4 | C1-C2-C3-O4 -134°; C2-C3-O4-C5 84°; C3-O4-C5-O6 3°; O4-C5-C7-C8 179°; C2-C3-Si9-C10 -63° | 0.60 |
| 5 | C1-C2-C3-O4 9°; C2-C3-O4-C5 135°; C3-O4-C5-O6 3°; O4-C5-C7-C8 80°; C2-C3-Si9-C10 179° | 0.70 |

C=C[C@H](OC(=O)CC)c1ccc(Cl)cc1

| conformer | shape | relative energy (kcal/mol) |
| --- | --- | --- |
| 1 | C1-C2-C3-O4 0°; C2-C3-O4-C5 155°; C3-O4-C5-O6 -3°; O4-C5-C7-C8 179°; C2-C3-C9-C10 -132° | 0.00 |
| 2 | C1-C2-C3-O4 133°; C2-C3-O4-C5 156°; C3-O4-C5-O6 -4°; O4-C5-C7-C8 175°; C2-C3-C9-C10 -109° | 0.32 |
| 3 | C1-C2-C3-O4 0°; C2-C3-O4-C5 157°; C3-O4-C5-O6 -6°; O4-C5-C7-C8 -79°; C2-C3-C9-C10 50° | 0.57 |
| 4 | C1-C2-C3-O4 -123°; C2-C3-O4-C5 160°; C3-O4-C5-O6 -4°; O4-C5-C7-C8 176°; C2-C3-C9-C10 -113° | 0.65 |
| 5 | C1-C2-C3-O4 124°; C2-C3-O4-C5 83°; C3-O4-C5-O6 -1°; O4-C5-C7-C8 -174°; C2-C3-C9-C10 82° | 0.71 |